## Reaction enthalpies from bond strengths, computed (gas phase, 298.15 K, bond dissociation enthalpies in kcal/mol, from a machine-learned potential, ±0.5 kcal/mol)

COC(=O)CC1CC1 + C -> CCOC(=O)CC1CC1 + [H][H]; broken C-H in COC(=O)CC1CC1 99.3, C-H in C 104.7; formed C-C in CCOC(=O)CC1CC1 90.1, H-H in [H][H] 104.1; ΔH 204.0 - 194.2 = 9.8 kcal/mol

CSc1cc(S)[nH]n1 + CCl -> CS + CSc1cc(Cl)[nH]n1; broken S-C in CSc1cc(S)[nH]n1 94.1, C-Cl in CCl 83.6; formed S-C in CS 74.4, C-Cl in CSc1cc(Cl)[nH]n1 100.4; ΔH 177.7 - 174.8 = 2.9 kcal/mol

NC(O)C(O)C=O + [H][H] -> NCO + O=CCO; broken C-C in NC(O)C(O)C=O 69.8, H-H in [H][H] 104.1; formed C-H in NCO 94.6, C-H in O=CCO 79.5; ΔH 173.9 - 174.1 = -0.2 kcal/mol